**Calculated binding of pairs of molecules (isolated molecules, best geometry found, against the relaxed molecules far apart, ±0.4 kJ/mol)**

| pair | interaction energy (kJ/mol) |
| --- | --- |
| CC=O with ClC(Cl)Cl | -21.8 |
| O=C(O)OCCl with CC | -1.7 |
| O=C1C[C@@H]1CCl with C=C | -11.7 |
| CO[C@@H](C)CN with NC=O | -27.6 |